A relaxed molecule, computed positions (Å). Atoms in no particular order

atom x y z
H1 0.390 -0.082 5.533
C2 -1.976 -0.509 -2.681
C3 1.257 -1.665 0.206
H4 1.233 -0.902 -2.270
H5 -0.081 -2.078 -2.011
C6 0.651 -0.852 2.455
C7 -0.049 2.170 -1.356
C8 -0.748 -0.078 -2.382
C9 -0.683 0.482 3.657
C10 1.412 -1.660 1.535
H11 -1.448 1.176 3.955
C12 -0.326 1.347 -2.614
O13 0.347 -0.858 -0.405
O14 1.161 1.830 -0.712
H15 0.048 3.216 -1.643
H16 2.166 -2.307 1.956
C17 -0.402 0.011 2.338
H18 -2.266 -1.537 -2.517
C19 0.246 -1.053 -1.825
O20 1.034 -0.940 3.765
H21 -1.115 1.849 -3.178
H22 -0.909 0.260 1.426
H23 -2.719 0.158 -3.098
H24 0.580 1.368 -3.225
C25 0.213 -0.124 4.474
H26 1.853 -2.295 -0.442
H27 1.023 0.985 -0.273
H28 -0.897 2.090 -0.668

Bonds of each atom but hydrogen, with their lengths:
C2: C8 1.335, H18 1.081, H23 1.082
C3: C10 1.338, O13 1.361, H26 1.083
C6: C10 1.442, C17 1.366, O20 1.368
C7: C12 1.529, O14 1.412, H15 1.089, H28 1.095
C8: C2 1.335, C12 1.504, C19 1.500
C9: H11 1.075, C17 1.428, C25 1.356
C10: C3 1.338, C6 1.442, H16 1.079
C12: C7 1.529, C8 1.504, H21 1.092, H24 1.093
O13: C3 1.361, C19 1.437
O14: C7 1.412, H27 0.962
C17: C6 1.366, C9 1.428, H22 1.073
C19: H4 1.093, H5 1.092, C8 1.500, O13 1.437
O20: C6 1.368, C25 1.357
C25: H1 1.075, C9 1.356, O20 1.357

Double bonds: C2=C8, C3=C10
Aromatic bonds: C6:C17, C6:O20, C9:C17, C9:C25, O20:C25

SMILES: C=C(CCO)CO/C=C\c1ccco1

Atoms in the order of the SMILES: C2, C8, C12, C7, O14, C19, O13, C3, C10, C6, C17, C9, C25, O20